**Conformers (computed, gas phase, atoms numbered as in the SMILES, hydrogens last, from a machine-learned potential, ±0.1 kcal/mol)**

**CC(=O)Nc1cc2cccc(NC(C)=O)c2[nH]1**

| conformer | shape | relative energy (kcal/mol) |
| --- | --- | --- |
| 1 | C1-C2-N4-C5 178°; C2-N4-C5-C6 179°; C10-C11-N12-C13 -144°; C11-N12-C13-C14 175°; hydrogen bond N17-H···O3 2.12 Å; hydrogen bond N17-H···O15 2.04 Å | 0.00 |
| 2 | C1-C2-N4-C5 176°; C2-N4-C5-C6 3°; C10-C11-N12-C13 -152°; C11-N12-C13-C14 176°; hydrogen bond N17-H···O15 1.84 Å | 0.99 |
| 3 | C1-C2-N4-C5 179°; C2-N4-C5-C6 179°; C10-C11-N12-C13 100°; C11-N12-C13-C14 9°; hydrogen bond N17-H···O3 2.02 Å | 1.73 |
| 4 | C1-C2-N4-C5 -5°; C2-N4-C5-C6 -115°; C10-C11-N12-C13 -155°; C11-N12-C13-C14 176°; hydrogen bond N17-H···O15 1.85 Å | 1.92 |
| 5 | C1-C2-N4-C5 177°; C2-N4-C5-C6 -179°; C10-C11-N12-C13 -5°; C11-N12-C13-C14 -176°; hydrogen bond N17-H···O3 1.96 Å | 2.07 |

**CC(=O)Nc1cc2cccc(OC(C)=O)c2[nH]1**

| conformer | shape | relative energy (kcal/mol) |
| --- | --- | --- |
| 1 | C1-C2-N4-C5 179°; C2-N4-C5-C6 -178°; C10-C11-O12-C13 124°; C11-O12-C13-C14 178°; hydrogen bond N17-H···O3 2.02 Å | 0.00 |
| 2 | C1-C2-N4-C5 179°; C2-N4-C5-C6 -179°; C10-C11-O12-C13 71°; C11-O12-C13-C14 180°; hydrogen bond N17-H···O3 2.02 Å | 0.40 |
| 3 | C1-C2-N4-C5 -178°; C2-N4-C5-C6 -6°; C10-C11-O12-C13 139°; C11-O12-C13-C14 -179°; hydrogen bond N17-H···O15 2.01 Å | 3.06 |
| 4 | C1-C2-N4-C5 -180°; C2-N4-C5-C6 -5°; C10-C11-O12-C13 138°; C11-O12-C13-C14 -175°; hydrogen bond N17-H···O15 2.02 Å | 3.10 |
| 5 | C1-C2-N4-C5 179°; C2-N4-C5-C6 179°; C10-C11-O12-C13 93°; C11-O12-C13-C14 1°; hydrogen bond N17-H···O3 2.02 Å | 3.17 |